Computed bonds broken and formed (gas phase, 298.15 K, bond dissociation enthalpies in kJ/mol, ±2 kJ/mol):

CS(=O)C=CB(O)O + hydrogen chloride, Cl → O=S(C=CB(O)O)CCl + hydrogen, [H][H]
Broken: C-H in CS(=O)C=CB(O)O 429.0, Cl-H in hydrogen chloride, Cl 431.1
Formed: C-Cl in O=S(C=CB(O)O)CCl 323.2, H-H in hydrogen, [H][H] 435.4
ΔH = 860.1 - 758.6 = 101.5 kJ/mol

NCC=CB(O)O + hydrogen bromide, Br → OB(O)C=CBr + methylamine, CN
Broken: C-C in NCC=CB(O)O 394.6, Br-H in hydrogen bromide, Br 364.7
Formed: C-Br in OB(O)C=CBr 333.2, C-H in methylamine, CN 387.8
ΔH = 759.3 - 721.0 = 38.3 kJ/mol